## Geometry (computed, gas phase, Å, at the energy minimum)

22
C8H11ClOS
C -1.920 -0.645 -0.077
H -1.576 -1.419 -2.013
H -1.845 1.180 -2.058
O -3.064 0.207 -0.128
H 3.557 -0.228 2.385
C 2.510 0.018 2.233
Cl 1.756 -0.051 3.866
C 0.175 1.070 -2.602
C -0.929 0.600 -2.026
H 1.054 0.558 0.032
H 1.102 0.512 -2.591
H -2.097 -1.601 0.402
H -1.425 1.436 0.442
H 1.909 -1.985 1.531
C -1.982 0.558 0.747
H -2.198 0.469 1.802
H 2.423 1.044 1.891
C -1.076 -0.725 -1.330
H 0.165 2.024 -3.107
C 1.835 -0.928 1.308
C 1.154 -0.502 0.241
S 0.473 -1.592 -0.947

Structure: C=C[C@@H](S/C=C/CCl)[C@H]1CO1

22
C8H11ClOS
C 0.453 0.279 -1.357
H 0.369 0.018 -2.414
H 1.348 -0.028 1.272
H 2.855 2.644 -0.468
H -0.839 1.305 0.099
H -2.012 0.374 -2.624
H -2.939 1.185 -1.261
C 0.167 -1.510 2.185
C 1.880 2.201 -0.603
H -1.097 -2.844 1.085
O -1.122 2.138 -1.831
C 0.679 -0.868 1.129
C -0.761 1.068 -0.957
C 1.756 0.981 -1.123
Cl -2.214 -2.375 3.105
H 2.639 0.421 -1.407
C -0.755 -2.673 2.101
S 0.427 -1.354 -0.534
C -1.988 0.999 -1.740
H 1.020 2.796 -0.325
H 0.439 -1.175 3.177
H -0.306 -3.582 2.493

Structure: C=C[C@@H](S/C=C\CCl)[C@@H]1CO1

22
C8H11ClOS
C -0.158 -1.609 0.125
C -0.811 2.250 -0.483
C 2.206 -0.650 -0.397
O 2.212 -2.078 -0.530
H 0.031 1.051 1.024
H -2.037 1.470 -2.056
C 0.256 -1.728 1.566
H 2.789 -0.119 -1.136
H -0.626 -2.552 -0.177
C 1.006 -1.369 -0.811
C -0.621 1.093 0.162
H -0.019 -1.392 3.616
H 1.154 -2.318 1.713
S -1.463 -0.396 -0.225
H -2.529 3.074 -1.473
C -0.384 -1.218 2.615
C -1.682 2.423 -1.674
Cl -0.759 3.209 -2.998
H 0.735 -1.349 -1.861
H -0.299 3.133 -0.123
H -1.285 -0.631 2.500
H 2.283 -0.294 0.623

Structure: C=C[C@@H](S/C=C\CCl)[C@H]1CO1

27
C14H10ClNS
C -0.175 0.700 -0.222
C 4.116 2.628 -2.167
C -3.018 -1.205 2.636
C 1.482 2.128 -1.245
N 4.305 3.671 -2.630
C -3.989 -1.544 1.700
C -1.294 -1.731 1.037
H -0.906 -1.038 3.028
Cl 3.255 -1.334 -0.364
H 1.753 3.074 -1.693
S 0.422 -1.895 0.634
H -5.036 -1.473 1.958
H -0.556 2.689 -0.902
C 0.769 -0.318 -0.081
C -1.670 -1.298 2.308
C 0.184 1.909 -0.799
C -3.613 -1.981 0.433
C -2.267 -2.078 0.101
H 4.557 1.172 -0.748
C 2.442 1.131 -1.115
H -4.366 -2.249 -0.294
H -3.308 -0.870 3.622
H -1.187 0.543 0.119
C 3.868 1.314 -1.582
H -1.962 -2.419 -0.879
C 2.070 -0.081 -0.533
H 4.122 0.554 -2.322

Structure: N#CCc1cccc(Sc2ccccc2)c1Cl

44
C21H20N2O
H -0.858 -4.688 -3.817
H 2.355 0.230 -0.806
H -2.025 3.302 5.681
C 1.231 0.181 -3.292
C -1.530 2.397 5.332
H 2.034 -0.158 1.655
H -1.019 2.730 3.220
C -0.983 1.058 0.791
C -2.103 1.111 5.919
N -1.651 0.042 5.023
C 1.367 -2.128 -4.120
C 2.467 0.424 -3.839
C 0.359 0.988 -1.063
H -0.499 1.420 -2.940
H -0.720 -0.253 5.297
C 0.503 1.263 -2.540
C 0.012 0.545 1.617
H 1.353 -4.180 -4.779
H -1.190 -0.679 -2.366
C -0.434 -3.699 -3.715
H 2.906 1.408 -3.737
H -2.124 -2.920 -2.616
C 1.246 0.246 1.035
C -1.717 2.164 3.834
C -0.184 0.301 3.074
C -0.626 -1.435 -2.892
H -0.468 2.467 5.573
C 3.178 -0.581 -4.534
H 3.175 -2.610 -5.197
C 2.639 -1.831 -4.670
C 0.797 -3.418 -4.250
H 1.046 2.202 -2.665
C 0.649 -1.117 -3.428
O 0.729 -0.123 3.755
H -1.960 1.308 1.185
H -1.782 0.906 6.938
H 4.147 -0.354 -4.955
H -2.727 2.442 3.530
H -3.194 1.151 5.912
C -1.536 0.621 3.687
H -2.309 0.216 3.031
C 1.420 0.466 -0.317
N -0.826 1.279 -0.518
C -1.152 -2.695 -3.032

Structure: O=C(c1ccc(Cc2cccc3ccccc23)nc1)[C@@H]1CCCN1

11
C2H6ClPS
S 0.669 0.741 -1.025
Cl -0.604 -3.232 0.993
C -0.368 -0.677 -0.598
H 1.520 -2.053 -0.017
H -0.456 -1.318 -1.472
H 0.710 2.800 0.124
H 0.225 1.500 1.224
H -0.945 2.168 0.052
H -1.360 -0.344 -0.298
P 0.511 -1.493 0.793
C 0.097 1.908 0.224

Structure: CSC[P@@H]Cl